**Heats of reaction, computed (gas phase, 298.15 K, machine-learned potential, ±3 kJ/mol)**

reaction: ΔH (kJ/mol) | ΔG (kJ/mol) | log10 K
- O=C1CC(CO)CN1[N+](=O)[O-] + C (methane) = CC1CC(=O)N([N+](=O)[O-])C1 + CO (methanol): 23 | 15 | -2.6
- O=C1CC(CO)CN1[N+](=O)[O-] = O=CC1CC(=O)N([N+](=O)[O-])C1 + [H][H] (hydrogen): 82 | 46 | -8.0
- CC(C)c1cncc(CO)c1 + C (methane) = CC (ethane) + CCc1cncc(CO)c1: 17 | 11 | -2.0
- CC(C)c1cncc(CO)c1 + ClCl (chlorine) = CC(C)c1cc(CO)cnc1Cl + Cl (hydrogen chloride): -127 | -124 | 21.7
- CC(=O)Oc1cccc(CO)n1 + O (water) = CC(=O)O (acetic acid) + OCc1cccc(O)n1: -28 | -33 | 5.7
- CC(=O)Oc1cccc(CO)n1 + C (methane) = CC (ethane) + O=COc1cccc(CO)n1: 44 | 43 | -7.6
- CN(C)C=C=Cc1ccc(N)cc1 + BrBr (bromine) = CN(C)C(Br)C(Br)=Cc1ccc(N)cc1: -165 | -114 | 20.0
- CN(C)C=C=Cc1ccc(N)cc1 + ClCl (chlorine) = CN(C)C=C=Cc1ccc(N)c(Cl)c1 + Cl (hydrogen chloride): -129 | -125 | 21.9